Computed conformers (gas phase, atoms numbered as in the SMILES, hydrogens last, ±0.4 kJ/mol):

**C=CC(=C)CC(=O)O**

conformer: shape | ΔE (kJ/mol)
1: C1-C2-C3-C4 -179°; C2-C3-C5-C6 67°; C3-C5-C6-O7 -125°; C5-C6-O8-H16 180° | 0.0
2: C1-C2-C3-C4 179°; C2-C3-C5-C6 -71°; C3-C5-C6-O7 -31°; C5-C6-O8-H16 177° | 1.6
3: C1-C2-C3-C4 179°; C2-C3-C5-C6 -175°; C3-C5-C6-O7 -89°; C5-C6-O8-H16 -178° | 3.7
4: C1-C2-C3-C4 -177°; C2-C3-C5-C6 -71°; C3-C5-C6-O7 143°; C5-C6-O8-H16 7° | 10.3
5: C1-C2-C3-C4 -39°; C2-C3-C5-C6 67°; C3-C5-C6-O7 -4°; C5-C6-O8-H16 180° | 11.3

16
C=CC(=C)CC(=O)O conformer 1, 0.0 kJ/mol
C -0.695 1.593 -1.227
C -0.764 0.260 -1.317
C 0.066 -0.681 -0.567
C -0.070 -2.001 -0.747
C 1.080 -0.131 0.401
C 0.462 0.566 1.589
O 0.694 1.696 1.934
O -0.383 -0.239 2.259
H -1.346 2.218 -1.819
H -0.001 2.093 -0.565
H -1.484 -0.189 -1.993
H 0.534 -2.711 -0.200
H -0.795 -2.394 -1.446
H 1.688 -0.951 0.786
H 1.736 0.589 -0.084
H -0.723 0.283 2.997

16
C=CC(=C)CC(=O)O conformer 2, 1.6 kJ/mol
C -1.391 0.060 1.561
C -0.490 -0.872 1.234
C 0.617 -0.684 0.299
C 1.480 -1.678 0.057
C 0.760 0.649 -0.375
C -0.320 0.906 -1.398
O -0.881 0.073 -2.055
O -0.570 2.228 -1.528
H -1.370 1.057 1.142
H -2.184 -0.158 2.261
H -0.562 -1.856 1.682
H 2.303 -1.557 -0.632
H 1.371 -2.637 0.544
H 0.760 1.465 0.346
H 1.709 0.695 -0.912
H -1.232 2.308 -2.226

16
C=CC(=C)CC(=O)O conformer 3, 3.7 kJ/mol
C 1.602 1.579 -1.267
C 1.070 0.363 -1.437
C 0.091 -0.267 -0.552
C -0.388 -1.483 -0.845
C -0.346 0.522 0.659
C -1.261 -0.256 1.560
O -2.460 -0.294 1.476
O -0.578 -0.948 2.495
H 2.317 1.972 -1.973
H 1.341 2.210 -0.430
H 1.366 -0.226 -2.297
H -1.126 -1.979 -0.231
H -0.047 -2.004 -1.729
H 0.533 0.829 1.225
H -0.878 1.416 0.336
H -1.237 -1.432 3.008

16
C=CC(=C)CC(=O)O conformer 4, 10.3 kJ/mol
C -1.878 0.744 -0.712
C -1.139 0.894 0.393
C 0.272 0.526 0.510
C 0.919 0.663 1.679
C 0.964 -0.048 -0.695
C 0.522 -1.463 -1.038
O 0.402 -1.869 -2.159
O 0.315 -2.277 0.017
H -1.476 0.325 -1.625
H -2.918 1.033 -0.721
H -1.594 1.310 1.285
H 0.415 1.054 2.551
H 1.964 0.404 1.778
H 0.803 0.559 -1.582
H 2.039 -0.092 -0.512
H 0.389 -1.763 0.830

**C=C/C=C(/COC)C(=O)CCl**

1: C1-C2-C3-C4 -179°; C3-C4-C5-O6 127°; C4-C5-O6-C7 -69°; C3-C4-C8-O9 -32°; C4-C8-C10-Cl11 -62° | 0.0
2: C1-C2-C3-C4 180°; C3-C4-C5-O6 125°; C4-C5-O6-C7 177°; C3-C4-C8-O9 -29°; C4-C8-C10-Cl11 -64° | 2.8
3: C1-C2-C3-C4 -180°; C3-C4-C5-O6 -1°; C4-C5-O6-C7 -180°; C3-C4-C8-O9 26°; C4-C8-C10-Cl11 67° | 10.8
4: C1-C2-C3-C4 180°; C3-C4-C5-O6 128°; C4-C5-O6-C7 179°; C3-C4-C8-O9 80°; C4-C8-C10-Cl11 63° | 15.9

**C#C[C@H](C=C)O/C=C/OC**

1: C2-C3-C4-C5 6°; C2-C3-O6-C7 65°; C3-O6-C7-C8 134°; C7-C8-O9-C10 3° | 0.0
2: C2-C3-C4-C5 -123°; C2-C3-O6-C7 -63°; C3-O6-C7-C8 -129°; C7-C8-O9-C10 -2° | 1.3
3: C2-C3-C4-C5 4°; C2-C3-O6-C7 -73°; C3-O6-C7-C8 5°; C7-C8-O9-C10 0° | 2.3
4: C2-C3-C4-C5 115°; C2-C3-O6-C7 -72°; C3-O6-C7-C8 3°; C7-C8-O9-C10 0° | 3.6
5: C2-C3-C4-C5 121°; C2-C3-O6-C7 -169°; C3-O6-C7-C8 131°; C7-C8-O9-C10 2° | 3.7

**C#C[C@H](C=C)O/C=C\OC**

1: C2-C3-C4-C5 6°; C2-C3-O6-C7 -70°; C3-O6-C7-C8 137°; C7-C8-O9-C10 -15° | 0.0
2: C2-C3-C4-C5 7°; C2-C3-O6-C7 -64°; C3-O6-C7-C8 -16°; C7-C8-O9-C10 140° | 0.1
3: C2-C3-C4-C5 -125°; C2-C3-O6-C7 -63°; C3-O6-C7-C8 -17°; C7-C8-O9-C10 141° | 1.2
4: C2-C3-C4-C5 -124°; C2-C3-O6-C7 -65°; C3-O6-C7-C8 -143°; C7-C8-O9-C10 10° | 2.7
5: C2-C3-C4-C5 4°; C2-C3-O6-C7 64°; C3-O6-C7-C8 170°; C7-C8-O9-C10 2° | 3.1

**CC(C)(C)[C@H]1CC[C@H](C(F)F)C1**

1: C1-C2-C5-C6 174°; C7-C8-C9-F10 63° | 0.0
2: C1-C2-C5-C6 -60°; C7-C8-C9-F10 179° | 0.0
3: C1-C2-C5-C6 -177°; C7-C8-C9-F10 176° | 0.3
4: C1-C2-C5-C6 -62°; C7-C8-C9-F10 66° | 3.8

**CC(C)NC(=O)c1cc(F)sn1**

1: C1-C2-N4-C5 80°; C2-N4-C5-O6 3°; N4-C5-C7-C8 -177° | 0.0
2: C1-C2-N4-C5 -63°; C2-N4-C5-O6 0°; N4-C5-C7-C8 -180° | 6.1
3: C1-C2-N4-C5 -90°; C2-N4-C5-O6 -179°; N4-C5-C7-C8 -166° | 26.3
4: C1-C2-N4-C5 153°; C2-N4-C5-O6 178°; N4-C5-C7-C8 -171° | 26.4
5: C1-C2-N4-C5 76°; C2-N4-C5-O6 5°; N4-C5-C7-C8 -30° | 31.2